## Electron affinities of radicals (calculated, isolated molecules, 298.15 K, ±2 kJ/mol)

radical                anion                   electron affinity (kJ/mol)
CCC=C([NH])C1CC1       CCC=C([NH-])C1CC1       123
[CH2]S(=O)C=C(N)C1CC1  [CH2-]S(=O)C=C(N)C1CC1  171
CS(=O)C=C([NH])C1CC1   CS(=O)C=C([NH-])C1CC1   225